**Calculated geometry (isolated molecules, Å, at the energy minimum)**

NC[C@H]1N[C@H]1c1ccco1, C7H10N2O

20
NC[C@H]1N[C@H]1c1ccco1 C7H10N2O
N 1.6919 -1.6731 -0.9000
C 1.2291 -1.4041 0.4579
C -0.2214 -1.7758 0.5637
N -1.0556 -1.2315 1.6425
C -1.2789 -0.7774 0.2591
C -0.9135 0.6004 -0.1000
C -0.8728 1.7659 0.5940
C -0.4268 2.7714 -0.3249
C -0.2361 2.1395 -1.5063
O -0.5245 0.8131 -1.3931
H 1.2535 -1.0254 -1.5425
H 2.6900 -1.5334 -0.9688
H 1.3544 -0.3608 0.7744
H 1.8062 -2.0252 1.1445
H -0.4423 -2.8063 0.3204
H -0.5234 -0.5159 2.1294
H -2.2024 -1.1417 -0.1721
H -1.1395 1.8948 1.6283
H -0.2736 3.8174 -0.1298
H 0.0857 2.4681 -2.4766

Rotational constants (GHz): 2.238, 1.082, 0.854

C/C(Br)=C\N, C3H6BrN

11
C/C(Br)=C\N C3H6BrN
C 0.5120 -1.3583 -0.0321
C 0.6015 0.0529 -0.5026
Br 2.0504 0.3980 -1.6804
C -0.2171 1.0668 -0.2099
N -1.3778 0.9789 0.5628
H 0.3976 -2.0395 -0.8750
H -0.3414 -1.5015 0.6301
H 1.4152 -1.6462 0.5055
H -0.0357 2.0411 -0.6397
H -1.5841 1.8259 1.0652
H -1.4205 0.1820 1.1762

Rotational constants (GHz): 7.105, 1.651, 1.353